## Calculated bond lengths and angles of O=S(=O)(N[C@@H]1CCCNC1)[C@@H]1C[C@@H]2CCCC[C@H]21 (gas phase, atoms numbered as in the SMILES, hydrogens last)

| bond | length (Å) |
| --- | --- |
| O1=S2 | 1.432 |
| S2=O3 | 1.432 |
| S2-N4 | 1.644 |
| N4-C5 | 1.473 |
| C5-C6 | 1.526 |
| C6-C7 | 1.527 |
| C7-C8 | 1.526 |
| C8-N9 | 1.461 |
| N9-C10 | 1.456 |
| S2-C11 | 1.763 |
| C11-C12 | 1.553 |
| C12-C13 | 1.546 |
| C13-C14 | 1.509 |
| C14-C15 | 1.540 |
| C15-C16 | 1.540 |
| C16-C17 | 1.540 |
| C17-C18 | 1.506 |
| C10-C5 | 1.529 |
| C18-C11 | 1.543 |
| C18-C13 | 1.527 |

| angle | value (degrees) |
| --- | --- |
| O1-S2-O3 | 120.8 |
| O1-S2-N4 | 109.6 |
| O1-S2-C11 | 107.4 |
| O3-S2-N4 | 106.0 |
| O3-S2-C11 | 108.1 |
| N4-S2-C11 | 103.7 |
| S2-N4-C5 | 120.1 |
| N4-C5-C6 | 108.1 |
| N4-C5-C10 | 110.1 |
| C6-C5-C10 | 109.5 |
| C5-C6-C7 | 111.9 |
| C6-C7-C8 | 110.4 |
| C7-C8-N9 | 113.5 |
| C8-N9-C10 | 111.1 |